Proton affinities (calculated, isolated molecules, 298.15 K, ±0.02 eV)

**CC(C)C(N)C[N+](=O)[O-]**

{"ion_formed": "CC(C)C([NH3+])C[N+](=O)[O-]", "atom": "N", "proton_affinity_ev": 9.424}

**C#CCC(C)(C)CN**

{"ion_formed": "C#CCC(C)(C)C[NH3+]", "atom": "N", "proton_affinity_ev": 9.785}